Bonds broken and formed, computed (isolated molecules, 298.15 K, bond dissociation enthalpies in kcal/mol, from a machine-learned potential, ±0.5 kcal/mol)

O=Cc1cnc(F)cn1 + hydrogen, [H][H] → Fc1cnccn1 + formaldehyde, C=O; broken C-C in O=Cc1cnc(F)cn1 94.7, H-H in hydrogen, [H][H] 104.1; formed C-H in Fc1cnccn1 109.8, C-H in formaldehyde, C=O 88.1; ΔH 198.8 - 197.9 = 0.9 kcal/mol